# Electron affinities of radicals (computed, isolated molecules, 298.15 K, ±0.019 eV)

| radical | anion | electron affinity (eV) |
| --- | --- | --- |
| [CH2]C(=O)PCSC | [CH2-]C(=O)PCSC | 2.373 |